**Dissociation curves of F/C=C/CBr and c1ccoc1 (furan), Br···C (calculated, isolated molecules, molecules kept rigid in the shapes that they have in contact, zero with the same shapes far apart, machine-learned potential, ±0.1 kcal/mol)**

distance (Å): energy (kcal/mol)
- 3.42: -2.7
- 3.62: -4.5
- 3.82: -4.8
- 4.02: -4.6
- 4.22: -4.1
- 4.52: -3.3
- 4.82: -2.6
- 5.32: -1.7
- 5.82: -1.1
- 6.82: -0.5
- 7.82: -0.2
- 9.82: -0.1